## Computed bonds broken and formed (gas phase, 298.15 K, bond dissociation enthalpies in kJ/mol, from a machine-learned potential, ±2 kJ/mol)

C#CC(CC=C)=NO + bromine, BrBr → C#CC(CBr)=NO + C=CBr; broken C-C in C#CC(CC=C)=NO 366.1, Br-Br in bromine, BrBr 192.5; formed C-Br in C#CC(CBr)=NO 235.0, C-Br in C=CBr 333.9; ΔH 558.6 - 568.9 = -10.3 kJ/mol

C#CCC(CCC(=O)O)=NO + methane, C → C#CCC(CC)=NO + acetic acid, CC(=O)O; broken C-C in C#CCC(CCC(=O)O)=NO 307.2, C-H in methane, C 438.0; formed C-C in C#CCC(CC)=NO 319.2, C-H in acetic acid, CC(=O)O 412.6; ΔH 745.2 - 731.8 = 13.4 kJ/mol

C#CCCC(C)=NO + ammonia, N → CC(CN)=NO + propyne, C#CC; broken C-C in C#CCCC(C)=NO 273.9, N-H in ammonia, N 448.6; formed C-N in CC(CN)=NO 303.2, C-H in propyne, C#CC 382.9; ΔH 722.5 - 686.1 = 36.4 kJ/mol

C=C(C)CC(=NO)C(F)(F)F + bromine, BrBr → ON=C(CBr)C(F)(F)F + C=C(C)Br; broken C-C in C=C(C)CC(=NO)C(F)(F)F 358.2, Br-Br in bromine, BrBr 192.5; formed C-Br in ON=C(CBr)C(F)(F)F 228.8, C-Br in C=C(C)Br 330.6; ΔH 550.7 - 559.4 = -8.7 kJ/mol